Enthalpies of isomers, calculated (gas phase, 298.15 K)

C15H27N3O3 (±0.013 eV):

isomer: enthalpy above the lowest of these (eV)
CC(=O)N[C@@H](CO)[C@@H]1[C@@H]2CCNC[C@@H]2[C@@H](C)[C@@H]2OCN[C@H]21: 0.000
CC(=O)N[C@@H](CO)[C@@H]1[C@H]2CCNC[C@H]2[C@@H](C)[C@H]2OCN[C@H]21: 0.065
CC(=O)N[C@@H](CO)[C@@H]1[C@@H]2CCNC[C@H]2[C@@H](C)[C@@H]2OCN[C@H]21: 0.116
CC(=O)N[C@@H](CO)[C@@H]1[C@@H]2CCNC[C@@H]2[C@H](C)[C@@H]2OCN[C@H]21: 0.122

C10H13PS (±0.01 eV):

C=C(/C=C/P(C)C)c1cccs1: 0.000
C=C(/C=C\P(C)C)c1cccs1: 0.096

C11H13F3N2O (±0.012 eV):

CO/C(Cc1ccc(C(F)(F)F)cc1)=N/CN: 0.000
CO/C(Cc1ccc(C(F)(F)F)cc1)=N\CN: 0.170

C13H20N2 (±0.03 eV):

NC[C@@H](Cc1ccc(N)cc1)C1CCC1: 0.000
C#C[C@@]12CC[C@@H]1CCN2C[C@@H]1CCNC1: 2.430